**Computed isomers of C10H12O3 (gas phase, 298.15 K, machine-learned potential, ±1 kJ/mol)**

isomer: enthalpy above the lowest of these (kJ/mol)
C=C[C@@H](C#CC)O/C=C/OC(C)=O: 2
C=C[C@@H](C#CC)O/C=C\OC(C)=O: 0